**Bonds broken and formed (computed, gas phase, 298.15 K, bond dissociation enthalpies in kJ/mol, machine-learned potential, ±2 kJ/mol)**

O=C(NCCc1ccccc1)c1cccc(O)c1 + O -> O=C(O)c1cccc(O)c1 + NCCc1ccccc1
Broken: C-N in O=C(NCCc1ccccc1)c1cccc(O)c1 411.4, O-H in O 496.4
Formed: C-O in O=C(O)c1cccc(O)c1 458.8, N-H in NCCc1ccccc1 419.8
ΔH = 907.8 - 878.6 = 29.2 kJ/mol

CSCS(=O)(=O)NCC1CC1 + OO -> OC1CC1 + CSCS(=O)(=O)NCO
Broken: C-C in CSCS(=O)(=O)NCC1CC1 396.7, O-O in OO 209.5
Formed: C-O in OC1CC1 429.6, C-O in CSCS(=O)(=O)NCO 397.1
ΔH = 606.2 - 826.7 = -220.5 kJ/mol

C=CC1CN(OC(C)=O)CCO1 + OO -> O + C=C(O)C1CN(OC(C)=O)CCO1
Broken: H-C in C=CC1CN(OC(C)=O)CCO1 456.4, O-O in OO 209.5
Formed: H-O in O 496.4, C-O in C=C(O)C1CN(OC(C)=O)CCO1 462.1
ΔH = 665.9 - 958.5 = -292.6 kJ/mol

C=CC(OCC=CCF)C(=C)C + O -> C=CC(OCC=CO)C(=C)C + CF
Broken: C-C in C=CC(OCC=CCF)C(=C)C 430.5, O-H in O 496.4
Formed: C-O in C=CC(OCC=CO)C(=C)C 473.1, C-H in CF 422.7
ΔH = 926.9 - 895.8 = 31.1 kJ/mol

CSCC(=O)N(C)CC(C)=O + S -> CS + CC(=O)CN(C)C(=O)CS
Broken: C-S in CSCC(=O)N(C)CC(C)=O 317.2, S-H in S 380.5
Formed: C-S in CS 311.1, S-H in CC(=O)CN(C)C(=O)CS 366.7
ΔH = 697.7 - 677.8 = 19.9 kJ/mol